**Geometry, calculated (isolated molecules, Å, at the energy minimum)**

18
C6H9FOS
H 0.744 -0.439 1.978
H 2.565 -1.199 -0.422
H -1.746 3.082 -0.439
S -2.033 0.862 -1.246
H 3.124 -0.979 1.308
C 1.386 -2.320 1.030
C 0.894 -0.903 1.014
H 0.047 -1.003 -1.000
O -3.414 0.870 -0.711
H -1.118 1.014 1.018
H 1.491 -2.836 1.971
H -2.177 3.024 -2.168
C -1.553 2.589 -1.390
C -0.030 -0.486 -0.049
H -0.502 2.653 -1.663
F 0.934 -3.149 0.044
C 2.331 -1.255 0.631
C -0.944 0.475 0.092
SMILES: C[S@](=O)/C=C/[C@@H]1C[C@@H]1F

20
C6H11NOS
C -0.436 -1.085 0.092
C 0.365 -2.344 0.330
H -0.290 3.214 -1.519
C 0.254 0.208 0.121
H 0.203 4.723 -0.690
C -0.276 3.754 -0.574
S 0.715 2.812 0.595
H -1.282 3.877 -0.177
H -0.965 -2.644 -1.394
H -1.445 -1.112 0.477
O 1.990 2.493 -0.089
H 1.426 -2.190 0.494
N -0.303 -3.392 1.050
H -1.285 1.436 0.959
H 0.571 -1.726 -1.789
H 0.072 -4.295 0.793
H 1.278 0.251 -0.241
C -0.283 1.348 0.557
C -0.138 -2.047 -1.041
H -0.171 -3.282 2.046
SMILES: C[S@](=O)/C=C/[C@H]1C[C@@H]1N

20
C6H11NOS
H 1.202 0.314 0.790
H -1.005 3.057 -0.684
H -1.061 0.285 -2.284
S 0.762 1.709 -1.566
H -1.121 2.844 -2.464
C 0.405 -0.415 0.801
C -0.456 3.031 -1.623
O 1.340 1.624 -2.929
H -0.011 -3.581 1.783
H 0.090 3.959 -1.775
C -0.414 0.394 -1.421
H 0.696 -3.340 0.333
H 1.714 -1.757 1.946
C -0.207 -0.708 2.158
H -1.255 -0.968 2.164
C -0.457 -0.452 -0.387
H 0.141 -0.128 2.998
C 0.711 -1.704 1.535
N 0.111 -2.910 1.037
H -1.185 -1.254 -0.411
SMILES: C[S@](=O)/C=C\[C@H]1C[C@H]1N

28
C12H14OS
H -2.365 -1.448 -0.093
H 2.614 2.319 0.177
H 0.640 -2.142 -3.178
S -2.937 1.230 -0.091
C 0.793 -1.816 -0.986
C -1.737 0.292 -0.999
O -3.592 0.307 0.864
C 1.345 -0.008 2.283
C -0.676 -1.938 -1.406
H 1.981 0.600 -1.473
C -1.667 -1.024 -0.809
H -1.106 1.477 1.408
H 1.298 -2.765 -0.862
H -1.118 2.762 0.159
H -1.121 0.858 -1.685
H 0.355 -0.426 -2.653
C 0.985 -0.971 1.350
C 1.793 0.429 -0.421
H -1.020 -2.955 -1.526
C 1.202 -0.764 -0.015
H 0.515 -1.890 1.677
C 2.154 1.400 0.511
C 1.930 1.185 1.864
C -1.725 2.175 0.847
H 1.164 -0.184 3.334
H 2.207 1.937 2.589
C 0.368 -1.471 -2.379
H -2.280 2.831 1.514
SMILES: C[S@](=O)/C=C/[C@H]1C[C@H]1c1ccccc1

28
C12H14OS
H 4.119 2.009 1.425
H 0.334 2.325 3.402
C -3.586 -0.840 -2.999
H -2.217 1.249 -1.562
H -3.837 0.193 -3.233
H 2.600 3.220 2.958
H 1.538 -2.683 -1.059
C 0.970 -1.327 0.611
H 1.876 -0.917 -1.361
C -0.639 -0.010 -0.903
C 3.127 1.626 1.621
C 1.321 -1.658 -0.802
H -0.816 -2.124 -0.433
H -0.410 0.243 2.304
H 0.068 0.814 -0.908
C 2.276 2.304 2.484
C -1.894 0.252 -1.283
H 0.891 -2.169 1.287
O -4.334 -0.327 -0.532
C 1.002 1.800 2.734
C 2.705 0.450 1.006
C -0.111 -1.306 -0.460
C 0.585 0.626 2.120
S -3.195 -0.949 -1.249
H -2.731 -1.179 -3.582
H -4.445 -1.483 -3.172
C 1.432 -0.061 1.248
H 3.371 -0.078 0.337
SMILES: C[S@](=O)/C=C\[C@H]1C[C@H]1c1ccccc1

25
C10H12OS2
C 0.443 3.274 0.143
C 3.022 -1.635 -1.704
H -2.916 -1.235 2.010
C 0.719 -2.183 -0.502
H -1.308 3.998 -0.884
S 0.822 1.946 1.156
C -0.847 -1.257 1.179
H -0.546 -2.028 1.876
H -2.619 1.948 0.125
H -0.513 -0.563 -0.882
H -1.036 0.131 2.875
H 1.202 3.993 -0.115
H 1.090 -2.978 0.134
H -2.743 -0.461 0.366
C -0.214 -1.303 -0.144
C -1.157 0.102 1.801
O 0.737 -0.978 -2.838
C -0.865 3.254 -0.240
C -0.792 1.343 1.089
C -2.268 -0.759 1.290
H 3.592 -1.555 -2.625
H 2.952 -0.671 -1.205
H 3.464 -2.386 -1.051
C -1.573 2.145 0.303
S 1.355 -2.140 -2.158
SMILES: C[S@](=O)/C=C/[C@@H]1C[C@@H]1c1cccs1